Computed isomers of C6H9ClO (isolated molecules, 298.15 K, from a machine-learned potential, ±1.5 kJ/mol):

isomer: enthalpy above the lowest of these (kJ/mol)
- C/C=C/C(=O)CCCl: 0
- CC(=O)C/C=C/CCl: 11
- CCCC(=O)/C=C/Cl: 12
- C=C/C=C(\O)CCCl: 43
- OC/C=C/C=C/CCl: 72
- O/C(=C\Cl)CC1CC1: 81
- CO/C=C/C=C/CCl: 95
- COC/C=C/C=C\Cl: 116
- OCCC=C=CCCl: 130
- ClC/C=C/C[C@@H]1CO1: 132
- COCC=C=CCCl: 179
- COCCC=C=CCl: 185